Bond lengths and angles, computed (isolated molecules, atoms numbered as in the SMILES, hydrogens last)

OCC[C@]1(SCN[C@H]2CCOC[C@H]2C(F)F)CS1

bond: length (Å)
- O1-C2: 1.421
- C2-C3: 1.514
- C3-C4: 1.517
- C4-S5: 1.798
- S5-C6: 1.842
- C6-N7: 1.432
- N7-C8: 1.466
- C8-C9: 1.529
- C9-C10: 1.519
- C10-O11: 1.417
- O11-C12: 1.414
- C12-C13: 1.526
- C13-C14: 1.505
- C14-F15: 1.363
- C14-F16: 1.365
- C4-C17: 1.482
- C17-S18: 1.813
- S18-C4: 1.826
- C13-C8: 1.535
- O1-H19: 0.958
- C2-H20: 1.093
- C2-H21: 1.093
- C3-H22: 1.091
- C3-H23: 1.094
- C6-H24: 1.088
- C6-H25: 1.090
- N7-H26: 1.011
- C8-H27: 1.091
- C9-H28: 1.091
- C9-H29: 1.092
- C10-H30: 1.099
- C10-H31: 1.087
- C12-H32: 1.087
- C12-H33: 1.098
- C13-H34: 1.093
- C14-H35: 1.087
- C17-H36: 1.081
- C17-H37: 1.083

angle: value (degrees)
- O1-C2-C3: 108.6
- C2-C3-C4: 115.3
- C3-C4-S5: 110.9
- C3-C4-C17: 116.9
- C3-C4-S18: 116.0
- S5-C4-C17: 119.8
- S5-C4-S18: 121.2
- C17-C4-S18: 65.5
- C4-S5-C6: 103.9
- S5-C6-N7: 117.9
- C6-N7-C8: 115.9
- N7-C8-C9: 112.6
- N7-C8-C13: 110.2
- C9-C8-C13: 108.4

OCC[C@]1(SCN[C@@H]2CCOC[C@H]2C(F)F)CS1

bond: length (Å)
- O1-C2: 1.411
- C2-C3: 1.520
- C3-C4: 1.516
- C4-S5: 1.792
- S5-C6: 1.813
- C6-N7: 1.455
- N7-C8: 1.472
- C8-C9: 1.523
- C9-C10: 1.518
- C10-O11: 1.412
- O11-C12: 1.413
- C12-C13: 1.529
- C13-C14: 1.511
- C14-F15: 1.370
- C14-F16: 1.360
- C4-C17: 1.491
- C17-S18: 1.801
- S18-C4: 1.828
- C13-C8: 1.533
- O1-H19: 0.974
- C2-H20: 1.096
- C2-H21: 1.089
- C3-H22: 1.091
- C3-H23: 1.094
- C6-H24: 1.087
- C6-H25: 1.097
- N7-H26: 1.015
- C8-H27: 1.098
- C9-H28: 1.093
- C9-H29: 1.093
- C10-H30: 1.087
- C10-H31: 1.098
- C12-H32: 1.097
- C12-H33: 1.085
- C13-H34: 1.093
- C14-H35: 1.086
- C17-H36: 1.081
- C17-H37: 1.082

angle: value (degrees)
- O1-C2-C3: 113.8
- C2-C3-C4: 115.5
- C3-C4-S5: 119.1
- C3-C4-C17: 116.3
- C3-C4-S18: 116.4
- S5-C4-C17: 111.1
- S5-C4-S18: 117.2
- C17-C4-S18: 64.8
- C4-S5-C6: 106.0
- S5-C6-N7: 112.6
- C6-N7-C8: 114.4
- N7-C8-C9: 109.1
- N7-C8-C13: 112.8
- C9-C8-C13: 108.6

C[C@H](CCF)OC(=O)CC(C)(C)C

bond: length (Å)
- C1-C2: 1.513
- C2-C3: 1.515
- C3-C4: 1.508
- C4-F5: 1.391
- C2-O6: 1.447
- O6-C7: 1.348
- C7=O8: 1.206
- C7-C9: 1.505
- C9-C10: 1.544
- C10-C11: 1.527
- C10-C12: 1.527
- C10-C13: 1.527
- C1-H14: 1.090
- C1-H15: 1.088
- C1-H16: 1.090
- C2-H17: 1.089
- C3-H18: 1.091
- C3-H19: 1.093
- C4-H20: 1.089
- C4-H21: 1.089
- C9-H22: 1.089
- C9-H23: 1.091
- C11-H24: 1.090
- C11-H25: 1.091
- C11-H26: 1.091
- C12-H27: 1.091
- C12-H28: 1.091
- C12-H29: 1.091
- C13-H30: 1.091
- C13-H31: 1.091
- C13-H32: 1.088

angle: value (degrees)
- C1-C2-C3: 112.6
- C1-C2-O6: 109.5
- C3-C2-O6: 105.7
- C2-C3-C4: 113.1
- C3-C4-F5: 109.5
- C2-O6-C7: 116.3
- O6-C7-O8: 123.5
- O6-C7-C9: 111.3
- O8-C7-C9: 125.2
- C7-C9-C10: 112.9
- C9-C10-C11: 110.3
- C9-C10-C12: 107.5
- C9-C10-C13: 110.6
- C11-C10-C12: 109.4

OC[C@H]1CS[C@H]2C[C@@H]12

bond: length (Å)
- O1-C2: 1.417
- C2-C3: 1.524
- C3-C4: 1.530
- C4-S5: 1.816
- S5-C6: 1.788
- C6-C7: 1.499
- C7-C8: 1.517
- C8-C3: 1.514
- C8-C6: 1.500
- O1-H9: 0.960
- C2-H10: 1.089
- C2-H11: 1.094
- C3-H12: 1.094
- C4-H13: 1.088
- C4-H14: 1.088
- C6-H15: 1.079
- C7-H16: 1.080
- C7-H17: 1.081
- C8-H18: 1.082

angle: value (degrees)
- O1-C2-C3: 113.3
- C2-C3-C4: 112.5
- C2-C3-C8: 113.9
- C4-C3-C8: 107.3
- C3-C4-S5: 107.0
- C4-S5-C6: 91.7
- S5-C6-C7: 118.3
- S5-C6-C8: 110.6
- C7-C6-C8: 60.8
- C6-C7-C8: 59.6
- C7-C8-C3: 119.9
- C7-C8-C6: 59.6
- C3-C8-C6: 111.4

OC[C@H]1CS[C@@H]2C[C@H]12

bond: length (Å)
- O1-C2: 1.419
- C2-C3: 1.524
- C3-C4: 1.533
- C4-S5: 1.819
- S5-C6: 1.786
- C6-C7: 1.501
- C7-C8: 1.507
- C8-C3: 1.511
- C8-C6: 1.504
- O1-H9: 0.959
- C2-H10: 1.094
- C2-H11: 1.089
- C3-H12: 1.095
- C4-H13: 1.087
- C4-H14: 1.089
- C6-H15: 1.079
- C7-H16: 1.080
- C7-H17: 1.081
- C8-H18: 1.080

angle: value (degrees)
- O1-C2-C3: 112.7
- C2-C3-C4: 110.7
- C2-C3-C8: 109.9
- C4-C3-C8: 107.5
- C3-C4-S5: 107.2
- C4-S5-C6: 91.5
- S5-C6-C7: 118.5
- S5-C6-C8: 111.0
- C7-C6-C8: 60.2
- C6-C7-C8: 60.0
- C7-C8-C3: 119.7
- C7-C8-C6: 59.8
- C3-C8-C6: 111.2